Conformers (computed, isolated molecules, atoms numbered as in the SMILES, hydrogens last, machine-learned potential, ±0.4 kJ/mol)

CN(C)[C@H]1CC[C@@H]2N[C@H]3CCCO[C@H]3[C@]2(S)N(P(C)C)C1

conformer: shape, energy above the lowest (kJ/mol)
1: C1-N2-C4-C5 -77°; C14-C15-S16-H43 -39°; C15-N17-P18-C19 100°, 0.00
2: C1-N2-C4-C5 165°; C14-C15-S16-H43 -39°; C15-N17-P18-C19 101°, 2.27
3: C1-N2-C4-C5 164°; C14-C15-S16-H43 168°; C15-N17-P18-C19 102°, 4.45
4: C1-N2-C4-C5 -56°; C14-C15-S16-H43 41°; C15-N17-P18-C19 98°; N8 on C9 axial; C15 on C14 equatorial, 17.75

CN(C)[C@H]1CC[C@@H]2N[C@H]3CCCO[C@@H]3[C@]2(S)N(P(C)C)C1

1: C1-N2-C4-C5 76°; C14-C15-S16-H43 -65°; C15-N17-P18-C19 -147°; N8 on C9 equatorial; C15 on C14 equatorial, 0.00
2: C1-N2-C4-C5 -74°; C14-C15-S16-H43 168°; C15-N17-P18-C19 111°; N8 on C9 equatorial; C15 on C14 equatorial, 4.03
3: C1-N2-C4-C5 166°; C14-C15-S16-H43 -63°; C15-N17-P18-C19 -150°; N8 on C9 equatorial; C15 on C14 equatorial, 7.46
4: C1-N2-C4-C5 -71°; C14-C15-S16-H43 51°; C15-N17-P18-C19 -149°; N8 on C9 equatorial; C15 on C14 equatorial, 9.83
5: C1-N2-C4-C5 -58°; C14-C15-S16-H43 -64°; C15-N17-P18-C19 113°; N8 on C9 equatorial; C15 on C14 equatorial, 10.61

O=C(N[C@H]1C[C@H]2CCCC[C@H]2N1)[C@H]1CCc2oncc2C1

1: O1-C2-N3-C4 -4°; C2-N3-C4-C5 70°; O1-C2-C13-C14 -72°; C5 on C6 axial; N12 on C11 equatorial, 0.00
2: O1-C2-N3-C4 -3°; C2-N3-C4-C5 65°; O1-C2-C13-C14 -77°; C5 on C6 axial; N12 on C11 equatorial, 0.20
3: O1-C2-N3-C4 -5°; C2-N3-C4-C5 75°; O1-C2-C13-C14 -57°; C5 on C6 axial; N12 on C11 equatorial, 0.59
4: O1-C2-N3-C4 4°; C2-N3-C4-C5 82°; O1-C2-C13-C14 -79°, 12.43
5: O1-C2-N3-C4 179°; C2-N3-C4-C5 178°; O1-C2-C13-C14 -77°; C5 on C6 axial; N12 on C11 equatorial, 14.37

O=C(N[C@H]1C[C@H]2CCCC[C@@H]2N1)[C@@H]1CCc2oncc2C1

1: O1-C2-N3-C4 -4°; C2-N3-C4-C5 68°; O1-C2-C13-C14 68°; C5 on C6 equatorial; N12 on C11 equatorial, 0.00
2: O1-C2-N3-C4 -4°; C2-N3-C4-C5 67°; O1-C2-C13-C14 63°; C5 on C6 equatorial; N12 on C11 equatorial, 0.04
3: O1-C2-N3-C4 -6°; C2-N3-C4-C5 72°; O1-C2-C13-C14 72°; C5 on C6 equatorial; N12 on C11 equatorial, 0.09
4: O1-C2-N3-C4 -3°; C2-N3-C4-C5 -60°; O1-C2-C13-C14 70°; C5 on C6 equatorial; N12 on C11 equatorial, 6.41
5: O1-C2-N3-C4 -12°; C2-N3-C4-C5 165°; O1-C2-C13-C14 -158°; C5 on C6 equatorial; N12 on C11 equatorial, 9.36